Geometry, computed (isolated molecules, Å, at the energy minimum)

19
C8H7NO3
C 1.067 1.623 -0.947
N 0.408 0.569 -0.342
H 2.509 1.983 -2.040
H -1.146 2.954 0.538
H -3.231 2.083 2.105
O -1.297 -0.288 0.955
H 2.529 -3.439 -0.262
H -2.944 -0.640 2.160
C 1.183 -1.856 -0.638
O 2.119 1.189 -1.658
C -0.729 0.823 0.445
H 0.838 -3.914 -0.425
C -2.377 0.136 1.683
C 0.830 -0.715 -0.505
C -2.479 1.481 1.628
H 1.767 -3.471 -1.856
C -1.394 1.948 0.812
O 0.740 2.777 -0.849
C 1.606 -3.242 -0.804

Structure: CC#CN(C(=O)O)c1ccco1